Isomers (calculated, isolated molecules, 298.15 K, ±0.2 kcal/mol)

C9H12O

isomer: relative enthalpy (kcal/mol)
C=C/C=C(/C=C)C(=O)CC: 0.0
C=C/C=C(\C=C)C(=O)CC: 0.0

C15H18O2

C=C[C@H](O/C=C/c1ccc(OC)cc1)C1CC1: 1.6
C=C[C@H](O/C=C\c1ccc(OC)cc1)C1CC1: 0.0

C4H5ClF3NO

C/N=C(/CCl)OC(F)(F)F: 0.2
C/N=C(\CCl)OC(F)(F)F: 0.0

C8H12O3S

CC#C[C@H](C[S@@](C)=O)OC(C)=O: 0.0
CC#C[C@H](C[S@](C)=O)OC(C)=O: 0.3

C7H14OSi

C=C[C@H](C)OC/C=C/[SiH3]: 0.0
C=C[C@H](C)OC/C=C\[SiH3]: 0.4

C9H9NO2

O=C/C=C(/O)Cc1ccncc1: 8.9
O=C/C=C(\O)Cc1ccncc1: 0.0

C13H17NO5

O=C(O)[C@]1([N+](=O)[O-])C[C@H](C#CCO)C[C@@H]2CCC[C@H]21: 1.1
O=C(O)[C@]1([N+](=O)[O-])C[C@H](C#CCO)C[C@H]2CCC[C@H]21: 1.0
O=C(O)[C@]1([N+](=O)[O-])C[C@H](C#CCO)C[C@@H]2CCC[C@@H]21: 0.0
O=C(O)[C@]1([N+](=O)[O-])C[C@@H](C#CCO)C[C@H]2CCC[C@H]21: 0.0

C8H16N2O4S2

CS(=O)(=O)[C@]12CC[C@H](S(N)(=O)=O)[C@@H]1CCN2: 19.2
CS(=O)(=O)[C@]12CC[C@@H](S(N)(=O)=O)[C@@H]1CCN2: 15.5
CS(=O)(=O)[C@]12CC[C@@H](S(N)(=O)=O)[C@H]1CCN2: 2.4
CS(=O)(=O)[C@]12CC[C@H](S(N)(=O)=O)[C@H]1CCN2: 0.0